# Proton affinities (computed, isolated molecules, 298.15 K, ±0.6 kcal/mol)

## COC(=O)c1cnccc1C#N

ion formed: atom, proton affinity (kcal/mol)
- COC(=O)c1c[nH+]ccc1C#N: N, 210.8
- COC(=[OH+])c1cnccc1C#N: O, 195.7
- COC(=O)c1cnccc1C#[NH+]: N, 193.8
- C[OH+]C(=O)c1cnccc1C#N: O, 176.4

## COC(=O)c1cnccc1C(=O)O

- COC(=O)c1c[nH+]ccc1C(=O)O: N, 216.9
- COC(=[OH+])c1cnccc1C(=O)O: O, 211.9

## COC(=O)c1cnccc1C(C)=O

- COC(=O)c1c[nH+]ccc1C(C)=O: N, 218.9
- COC(=[OH+])c1cnccc1C(C)=O: O, 213.5